# Calculated reaction energies (gas phase, 298.15 K, from a machine-learned potential, ±4 kJ/mol)

{"reaction": "O=C(Br)Cc1ccccc1 + ClCl -> O=C(Br)Cc1ccccc1Cl + Cl", "type": "chlorination of the aromatic ring", "delta_h_kj_per_mol": -124.5}
{"reaction": "O=C(Br)Cc1ccccc1 + Cl -> O=C(Cl)Cc1ccccc1 + Br", "type": "exchange of bromine for chlorine", "delta_h_kj_per_mol": 5.0}
{"reaction": "O=C(CB(O)O)Oc1ccccc1 + O[N+](=O)[O-] -> O=C(CB(O)O)Oc1ccccc1[N+](=O)[O-] + O", "type": "nitration of the aromatic ring with nitric acid", "delta_h_kj_per_mol": -110.5}
{"reaction": "O=C(CB(O)O)Oc1ccccc1 + O[N+](=O)[O-] -> O=C(CB(O)O)Oc1cccc([N+](=O)[O-])c1 + O", "type": "nitration of the aromatic ring with nitric acid", "delta_h_kj_per_mol": -122.7}
{"reaction": "O=C(CB(O)O)c1ccc([N+](=O)[O-])cc1 + ClCl -> O=C(CB(O)O)c1ccc([N+](=O)[O-])c(Cl)c1 + Cl", "type": "chlorination of the aromatic ring", "delta_h_kj_per_mol": -91.2}
{"reaction": "O=C(CB(O)O)c1ccc([N+](=O)[O-])cc1 + O[N+](=O)[O-] -> O=C(CB(O)O)c1ccc([N+](=O)[O-])c([N+](=O)[O-])c1 + O", "type": "nitration of the aromatic ring with nitric acid", "delta_h_kj_per_mol": -75.3}